Bond strengths (computed, gas phase, 298.15 K, ±0.4 kcal/mol)

C=CCC(C)=C=O:

bond: radicals formed | bond dissociation enthalpy (kcal/mol)
C-H: [CH]=CCC(C)=C=O + [H] | 111.3
C-H: C=[C]CC(C)=C=O + [H] | 108.2
C-C: C=CC[C]=C=O + [CH3] | 90.2
C-H: [CH2]C(=C=O)CC=C + [H] | 90.2
C-C: [CH]=C + [CH2]C(C)=C=O | 88.9
C-H: C=C[CH]C(C)=C=O + [H] | 77.5
C-C: [CH2]C=C + C[C]=C=O | 74.5

O=COCCC1CC1:

C-H: O=COCCC1[CH]C1 + [H] | 108.8
C-H: O=COCC[C]1CC1 + [H] | 106.4
C-O: [CH]=O + [O]CCC1CC1 | 100.1
C-C: [CH2]COC=O + [CH]1CC1 | 99.5
C-H: O=[C]OCCC1CC1 + [H] | 98.7
C-H: O=CO[CH]CC1CC1 + [H] | 98.5
C-H: O=COC[CH]C1CC1 + [H] | 96.9
C-O: [O]C=O + [CH2]CC1CC1 | 92.3
C-C: [CH2]OC=O + [CH2]C1CC1 | 87.1

C=C(N)C=CO:

C-C: C=[C]N + [CH]=CO | 116.6
C-H: [CH]=C(N)C=CO + [H] | 114.3
C-O: [CH]=CC(=C)N + [OH] | 111.7
C-H: C=C(N)C=[C]O + [H] | 111.2
C-H: C=C(N)[C]=CO + [H] | 108.9
C-N: C=[C]C=CO + [NH2] | 93.8
N-H: C=C([NH])C=CO + [H] | 83.3
O-H: C=C(N)C=C[O] + [H] | 75.0